# Geometry and vibrations (computed, gas phase, Å, at the energy minimum)

## C[C@@H]1C[C@@]1([N+](=O)[O-])C(F)(F)S(=O)(=O)NC[C@]12CCNC[C@@H]1CC2, C13H21F2N3O4S

Frequencies (harmonic, cm-1): 22, 30, 40, 63, 77, 98, 104, 120, 154, 165, 192, 193, 202, 209, 213, 249, 270, 286, 298, 300, 315, 326, 349, 354, 378, 402, 417, 436, 446, 451, 517, 524, 537, 561, 579, 602, 630, 666, 724, 728, 777, 787, 809, 831, 845, 862, 879, 887, 900, 913, 921, 929, 941, 971, 980, 1001, 1015, 1021, 1058, 1071, 1086, 1094, 1108, 1113, 1134, 1148, 1153, 1157, 1172, 1184, 1186, 1204, 1207, 1218, 1225, 1234, 1243, 1258, 1269, 1279, 1292, 1318, 1319, 1330, 1351, 1369, 1385, 1395, 1405, 1409, 1414, 1434, 1439, 1469, 1487, 1488, 1491, 1495, 1505, 1513, 1515, 1520, 1522, 1534, 1596, 2988, 3008, 3013, 3022, 3046, 3048, 3050, 3061, 3080, 3082, 3089, 3096, 3104, 3120, 3126, 3128, 3140, 3167, 3183, 3265, 3553
Zero-point energy: 9.712 eV
Entropy at 298.15 K (vibrations below 60 cm^-1 counted as 60): 635.1 J/(mol K)
Rotational constants (GHz): 0.422, 0.196, 0.174

44
C[C@@H]1C[C@@]1([N+](=O)[O-])C(F)(F)S(=O)(=O)NC[C@]12CCNC[C@@H]1CC2
C -3.0058 3.9943 -0.0850
C -2.1910 3.5587 1.1024
C -0.7004 3.7252 1.1217
C -1.2794 2.3563 0.9939
N -1.2406 1.7250 -0.3473
O -0.4766 2.1858 -1.1827
O -2.0191 0.8065 -0.5501
C -1.1715 1.3952 2.1554
F -1.2985 2.1061 3.2977
F -2.1468 0.4700 2.1478
S 0.4433 0.5270 2.2430
O 0.3162 -0.3790 3.3342
O 1.4224 1.5639 2.2242
N 0.5004 -0.2360 0.8546
C -0.0461 -1.5729 0.6433
C 0.8331 -2.4506 -0.2563
C 2.3013 -2.4060 0.1600
C 3.0406 -1.4219 -0.7875
N 2.1462 -0.3471 -1.2650
C 1.0639 -0.7830 -2.1885
C 0.7439 -2.1969 -1.7711
C -0.5485 -3.0285 -1.8193
C -0.0091 -3.7315 -0.5377
H -3.2913 5.0382 0.0325
H -2.4411 3.9071 -1.0122
H -3.9125 3.3983 -0.1751
H -2.6886 3.6254 2.0598
H -0.2301 4.1090 0.2299
H -0.2040 3.9405 2.0543
H 1.2051 0.0756 0.1553
H -1.0555 -1.4914 0.2369
H -0.1145 -2.0681 1.6130
H 2.7599 -3.3913 0.0635
H 2.4133 -2.0911 1.1981
H 3.8591 -0.9407 -0.2553
H 3.4803 -1.9768 -1.6230
H 2.6921 0.3900 -1.6875
H 1.3810 -0.7383 -3.2345
H 0.2151 -0.1092 -2.0620
H 1.5124 -2.8486 -2.1984
H -0.7166 -3.6408 -2.7014
H -1.4404 -2.4408 -1.6136
H -0.7276 -4.0289 0.2244
H 0.6260 -4.5790 -0.7926

## C=C/C=C(/C(=O)CO)C(C)(C)C, C10H16O2

Frequencies (harmonic, cm-1): 43, 61, 83, 104, 142, 193, 208, 214, 248, 253, 277, 305, 321, 339, 351, 390, 405, 414, 440, 474, 559, 650, 682, 698, 766, 859, 908, 934, 943, 950, 952, 964, 967, 1019, 1028, 1059, 1061, 1127, 1174, 1228, 1246, 1250, 1257, 1283, 1317, 1327, 1383, 1403, 1406, 1436, 1452, 1461, 1485, 1487, 1494, 1494, 1509, 1514, 1527, 1621, 1679, 1738, 2996, 3032, 3035, 3040, 3062, 3101, 3107, 3112, 3128, 3138, 3146, 3147, 3149, 3213, 3248, 3706
Zero-point energy: 6.566 eV
Entropy at 298.15 K (vibrations below 60 cm^-1 counted as 60): 483.8 J/(mol K)
Rotational constants (GHz): 1.050, 0.706, 0.497

28
C=C/C=C(/C(=O)CO)C(C)(C)C
C 2.3350 -2.5281 1.4121
C 1.2625 -1.7538 1.2008
C 1.1718 -0.8808 0.0412
C 0.1755 -0.0484 -0.3319
C 0.3437 0.5444 -1.6914
O -0.4881 0.4115 -2.5687
C 1.5825 1.3670 -1.9793
O 1.6265 1.7625 -3.3176
C -1.1077 0.2532 0.4458
C -0.7543 0.7499 1.8541
C -1.9917 -0.9966 0.5159
C -1.9196 1.3699 -0.2209
H 3.1734 -2.5188 0.7282
H 2.3959 -3.1844 2.2672
H 0.4412 -1.7972 1.8993
H 2.0176 -0.9724 -0.6332
H 2.4781 0.8001 -1.7166
H 1.5486 2.2342 -1.3076
H 0.7850 1.4722 -3.6970
H -0.1783 0.0311 2.4296
H -1.6732 0.9625 2.4016
H -0.1746 1.6716 1.7967
H -2.2490 -1.3326 -0.4880
H -2.9155 -0.7641 1.0479
H -1.4998 -1.8188 1.0322
H -1.3183 2.2703 -0.3613
H -2.3116 1.0667 -1.1875
H -2.7557 1.6291 0.4285